Computed bond dissociation enthalpy by substituent (isolated molecules, 298.15 K, ±2 kJ/mol):

| substituent | molecule | product | bond dissociation enthalpy (kJ/mol) |
| --- | --- | --- | --- |
| nitro | COC(=O)CCC[N+](=O)[O-] | COC(=O)CC[CH][N+](=O)[O-] + [H] | 404.6 |
| methoxycarbonyl | COC(=O)CCCC(=O)OC | COC(=O)[CH]CCC(=O)OC + [H] | 395.8 |
| methylsulfonyl | COC(=O)CCCS(C)(=O)=O | COC(=O)CC[CH]S(C)(=O)=O + [H] | 421.2 |
| H | CCCC(=O)OC | [CH2]CCC(=O)OC + [H] | 425.9 |
| tert-butyl | COC(=O)CCCC(C)(C)C | COC(=O)CC[CH]C(C)(C)C + [H] | 416.8 |
| hydroxymethyl | COC(=O)CCCCO | COC(=O)CC[CH]CO + [H] | 404.7 |
| acetamido | COC(=O)CCCNC(C)=O | COC(=O)CC[CH]NC(C)=O + [H] | 382.5 |
| carboxy | COC(=O)CCCC(=O)O | COC(=O)CC[CH]C(=O)O + [H] | 392.9 |
| dimethylamino | COC(=O)CCCN(C)C | COC(=O)CC[CH]N(C)C + [H] | 388.3 |
| acetoxy | COC(=O)CCCOC(C)=O | COC(=O)CC[CH]OC(C)=O + [H] | 413.7 |
| chloro | COC(=O)CCCCl | COC(=O)CC[CH]Cl + [H] | 410.1 |
| methyl | CCCCC(=O)OC | C[CH]CCC(=O)OC + [H] | 414.5 |
| trifluoromethyl | COC(=O)CCCC(F)(F)F | COC(=O)CC[CH]C(F)(F)F + [H] | 426.4 |
| cyclopropyl | COC(=O)CCCC1CC1 | COC(=O)CC[CH]C1CC1 + [H] | 407.2 |
| hydroxy | COC(=O)CCCO | COC(=O)CC[CH]O + [H] | 390.5 |
| ethyl | CCCCCC(=O)OC | CC[CH]CCC(=O)OC + [H] | 414.0 |
| methoxy | COCCCC(=O)OC | CO[CH]CCC(=O)OC + [H] | 399.3 |
| bromo | COC(=O)CCCBr | COC(=O)CC[CH]Br + [H] | 415.1 |
| ethynyl | C#CCCCC(=O)OC | C#C[CH]CCC(=O)OC + [H] | 375.2 |
| amino | COC(=O)CCCN | COC(=O)CC[CH]N + [H] | 383.2 |
| formyl | COC(=O)CCCC=O | COC(=O)CC[CH]C=O + [H] | 380.9 |
| mercapto | COC(=O)CCCS | COC(=O)CC[CH]S + [H] | 394.5 |
| methylthio | COC(=O)CCCSC | COC(=O)CC[CH]SC + [H] | 390.2 |
| isopropyl | COC(=O)CCCC(C)C | COC(=O)CC[CH]C(C)C + [H] | 415.1 |
| acetyl | COC(=O)CCCC(C)=O | COC(=O)CC[CH]C(C)=O + [H] | 386.6 |
| cyano | COC(=O)CCCC#N | COC(=O)CC[CH]C#N + [H] | 392.2 |
| fluoro | COC(=O)CCCF | COC(=O)CC[CH]F + [H] | 418.5 |
| carbamoyl | COC(=O)CCCC(N)=O | COC(=O)CC[CH]C(N)=O + [H] | 399.2 |
| vinyl | C=CCCCC(=O)OC | C=C[CH]CCC(=O)OC + [H] | 359.6 |
| benzyl | COC(=O)CCCCc1ccccc1 | COC(=O)CC[CH]Cc1ccccc1 + [H] | 415.0 |
| phenyl | COC(=O)CCCc1ccccc1 | COC(=O)CC[CH]c1ccccc1 + [H] | 373.2 |
| aminomethyl | COC(=O)CCCCN | COC(=O)CC[CH]CN + [H] | 413.2 |
| cyanomethyl | COC(=O)CCCCC#N | COC(=O)CC[CH]CC#N + [H] | 416.9 |